## Calculated heats of reaction (gas phase, 298.15 K, ±2 kJ/mol)

reaction                                                                    heat of reaction (kJ/mol)  ΔG (kJ/mol)
N#CC1CNCC1S + chlorine (ClCl) = N#CC1CNC(Cl)C1S + hydrogen chloride (Cl)    -145                       -142
N#CC1CNCC1S + water (O) = NC(=O)C1CNCC1S                                    -78                        -30
N#CC1CNCO1 + chlorine (ClCl) = N#CC1(Cl)CNCO1 + hydrogen chloride (Cl)      -119                       -116
N#CC1CNCO1 + methane (C) = hydrogen cyanide (C#N) + CC1CNCO1                21                         19
N#CC1SCC1O = N#CC1SCC1=O + hydrogen ([H][H])                                77                         38
N#CC1SCC1O + hydrogen peroxide (OO) = N#CC1C(O)CS1=O + water (O)            -211                       -207
N#CCC1CCCCN1 + chlorine (ClCl) = N#CCC1CCCC(Cl)N1 + hydrogen chloride (Cl)  -149                       -147
N#CCC1CCCCN1 + chlorine (ClCl) = N#CCC1CCC(Cl)CN1 + hydrogen chloride (Cl)  -131                       -129